Calculated reaction energies (isolated molecules, 298.15 K, from a machine-learned potential, ±0.6 kcal/mol)

{"reaction": "NC1COC(Br)C1 + chlorine, ClCl = NC1COC(Cl)(Br)C1 + hydrogen chloride, Cl", "type": "chlorination of a saturated carbon", "reaction_enthalpy_kcal_per_mol": -25.9}
{"reaction": "NC1COC(Br)C1 + chlorine, ClCl = NC1CC(Br)OC1Cl + hydrogen chloride, Cl", "type": "chlorination of a saturated carbon", "reaction_enthalpy_kcal_per_mol": -32.1}
{"reaction": "NC1COC(Br)C1 + hydrogen chloride, Cl = NC1COC(Cl)C1 + hydrogen bromide, Br", "type": "exchange of bromine for chlorine", "reaction_enthalpy_kcal_per_mol": 1.7}
{"reaction": "NC1COC(Br)C1 = NC1C=COC1 + hydrogen bromide, Br", "type": "loss of hydrogen bromide", "reaction_enthalpy_kcal_per_mol": 17.3}
{"reaction": "CC(=O)OC1C=CC=C1 + bromine, BrBr = CC(=O)OC1C=CC(Br)C1Br", "type": "addition of bromine to the C=C bond", "reaction_enthalpy_kcal_per_mol": -28.3}
{"reaction": "CC(=O)OC1C=CC=C1 + hydrogen chloride, Cl = CC(=O)OC1C=CCC1Cl", "type": "addition of hydrogen chloride to the C=C bond", "reaction_enthalpy_kcal_per_mol": -14.6}
{"reaction": "CC(=O)OC1C=CC=C1 + hydrogen bromide, Br = CC(=O)OC1C=CC(Br)C1", "type": "addition of hydrogen bromide to the C=C bond", "reaction_enthalpy_kcal_per_mol": -18.1}
{"reaction": "CC(=O)OC1C=CC=C1 + water, O = CC(=O)OC1C=CC(O)C1", "type": "addition of water to the C=C bond", "reaction_enthalpy_kcal_per_mol": -11.2}